Distorted molecules: calculated positions (pm) and forces (nN, ±0.014); atoms in the order of the SMILES, hydrogens last

**C[Si](C)(C)COCCO**

Energy above the relaxed shape: 361 zJ

25
positions, forces
C 178.1 -153.5 -47.1 -3.576 -18.383 9.348
Si -0.3 -153.1 -19.6 -3.379 1.904 1.466
C -87.4 -128.6 -184.9 -1.434 3.114 2.168
C -77.0 -302.4 75.6 -0.169 3.875 3.404
C -40.8 2.2 91.8 2.226 -1.389 -1.009
O 15.2 118.8 29.9 1.525 -5.056 -2.522
C 3.4 226.8 103.8 -6.277 8.664 -0.974
C 49.8 353.1 18.8 -2.687 -4.458 -0.790
O -22.7 364.2 -103.4 -0.428 -4.602 -1.753
H 228.7 -177.0 56.9 -1.344 1.176 -2.818
H 198.8 -259.0 -99.0 -0.228 3.828 0.792
H 218.7 -81.4 -85.3 6.984 12.326 -7.178
H -49.0 -39.1 -237.8 -0.070 -0.811 0.476
H -77.7 -212.0 -246.3 0.260 -2.324 -1.924
H -196.3 -109.4 -167.9 1.242 -0.380 -0.222
H -189.3 -286.7 85.6 2.292 -0.177 0.045
H -29.1 -319.8 180.2 -1.455 0.536 -2.903
H -62.3 -385.3 16.5 0.460 -3.486 -1.811
H 4.9 -12.9 191.0 0.067 0.128 -0.180
H -144.7 17.6 109.2 -1.727 0.231 0.055
H -111.7 248.1 117.9 2.640 -0.441 0.391
H 46.9 228.8 199.3 1.629 -0.614 2.280
H 148.1 334.2 -7.9 3.683 0.042 -0.239
H 35.0 445.3 64.6 -0.063 2.089 2.017
H -20.2 269.8 -145.5 -0.172 4.209 1.878

**N#Cc1ccc([C@H](O)CC(F)F)cc1**

Energy above the relaxed shape: 48 zJ

23
positions, forces
N 386.0 403.6 -7.2 -1.276 -1.549 0.257
C 311.0 313.8 -3.1 1.324 1.723 -0.605
C 218.7 204.0 -7.3 0.758 0.235 1.914
C 208.9 122.6 107.6 -0.968 -0.394 -1.241
C 118.1 13.7 102.4 3.032 1.362 4.199
C 42.5 -12.6 -7.2 -0.160 0.783 -1.450
C -55.6 -124.6 -5.2 -0.062 -0.442 -0.946
O -66.7 -184.7 -134.7 -2.392 0.710 0.813
C -193.6 -73.5 31.6 -1.885 -1.889 -3.261
C -296.0 -188.8 39.9 1.094 2.087 2.525
F -418.6 -140.2 77.3 0.802 -0.216 -0.348
F -254.6 -273.2 139.6 -0.292 0.007 -0.149
C 56.0 71.0 -118.5 -0.924 0.454 -2.547
C 141.9 181.8 -121.0 -0.421 -1.548 0.271
H 270.0 145.4 196.2 -0.704 -0.429 -0.916
H 114.1 -46.4 195.2 -0.397 0.217 -1.275
H -24.8 -197.7 69.0 0.154 -0.334 0.135
H 14.1 -223.5 -162.9 1.682 -0.565 -0.021
H -227.9 -4.2 -47.1 0.219 -0.306 0.454
H -195.2 -23.3 123.6 0.232 1.086 2.175
H -306.7 -246.2 -47.5 -0.281 -0.939 -1.822
H -3.2 47.8 -210.1 0.802 0.345 1.481
H 155.1 245.5 -208.3 -0.340 -0.396 0.353